# Enthalpies of isomers, calculated (isolated molecules, 298.15 K)

## C7H15NS (±0.19 kcal/mol)

isomer	ΔH relative to the lowest isomer listed (kcal/mol)
CN[C@@H]1CCSC[C@@H]1C	0.2
CN[C@@H]1CCSC[C@H]1C	0.0

## C11H14N2O (±0.2 kcal/mol)

isomer	ΔH relative to the lowest isomer listed (kcal/mol)
CC(=O)NC/C=C/c1cccc(N)c1	0.8
CC(=O)NC/C=C\c1cccc(N)c1	0.0

## C12H19FN2O3S (±0.8 kcal/mol)

isomer	ΔH relative to the lowest isomer listed (kcal/mol)
COc1cc(F)ncc1S(=O)(=O)NCCC(C)(C)C	2.0
C[C@@H]1COCCC[C@@H](C[C@@H](O)c2nc(F)ns2)[C@H]1O	0.0

## C11H13NO2 (±0.6 kcal/mol)

isomer	ΔH relative to the lowest isomer listed (kcal/mol)
CC(=O)Oc1cccc(/C=C/CN)c1	4.7
COC(=O)c1cccc(/C=C/CN)c1	4.1
COc1cccc(/C=C/CC(N)=O)c1	3.2
CC(=O)Nc1cccc(/C=C/CO)c1	0.0

## C8H12F3NO (±0.2 kcal/mol)

isomer	ΔH relative to the lowest isomer listed (kcal/mol)
C=CC/C=C\N(C)COC(F)(F)F	3.0
C=CC/C=C/N(C)COC(F)(F)F	0.0

## C6H7NO5 (±0.2 kcal/mol)

isomer	ΔH relative to the lowest isomer listed (kcal/mol)
NC(=O)COC(=O)/C=C\C(=O)O	1.9
NC(=O)COC(=O)/C=C/C(=O)O	0.0

## C9H9NO (±0.5 kcal/mol)

isomer	ΔH relative to the lowest isomer listed (kcal/mol)
O=Cc1ccc(C2CC2)cn1	15.6
O=Cc1cccc(C2CC2)n1	14.3
O=Cc1ccc(C2CC2)nc1	13.2
C=Cc1ccc(C(C)=O)nc1	1.7
C=Cc1ccc(C(C)=O)cn1	1.6
C=Cc1cccc(C(C)=O)n1	0.0

## C13H12ClN (±0.2 kcal/mol)

isomer	ΔH relative to the lowest isomer listed (kcal/mol)
N#Cc1ccc(/C=C\[C@@H]2C[C@@H]2CCl)cc1	1.8
N#Cc1ccc(/C=C/[C@@H]2C[C@@H]2CCl)cc1	0.6
N#Cc1ccc(/C=C\[C@@H]2C[C@H]2CCl)cc1	0.6
N#Cc1ccc(/C=C/[C@@H]2C[C@H]2CCl)cc1	0.0